## Conformers of CC[C@@H](C[SiH3])C(=O)O (computed, isolated molecules, atoms numbered as in the SMILES, hydrogens last, ±0.1 kcal/mol)

{"conformer": "1", "shape": "C1-C2-C3-C4 179°; C2-C3-C4-Si5 -175°; C2-C3-C6-O7 -61°; C3-C6-O8-H20 180°", "energy_above_the_lowest_kcal_per_mol": 0.00}
{"conformer": "2", "shape": "C1-C2-C3-C4 176°; C2-C3-C4-Si5 -64°; C2-C3-C6-O7 -33°; C3-C6-O8-H20 176°", "energy_above_the_lowest_kcal_per_mol": 0.05}
{"conformer": "3", "shape": "C1-C2-C3-C4 169°; C2-C3-C4-Si5 65°; C2-C3-C6-O7 -20°; C3-C6-O8-H20 177°", "energy_above_the_lowest_kcal_per_mol": 0.58}
{"conformer": "4", "shape": "C1-C2-C3-C4 59°; C2-C3-C4-Si5 58°; C2-C3-C6-O7 -8°; C3-C6-O8-H20 179°", "energy_above_the_lowest_kcal_per_mol": 0.96}
{"conformer": "5", "shape": "C1-C2-C3-C4 67°; C2-C3-C4-Si5 -178°; C2-C3-C6-O7 109°; C3-C6-O8-H20 179°", "energy_above_the_lowest_kcal_per_mol": 1.11}